Calculated conformers (gas phase, atoms numbered as in the SMILES, hydrogens last, ±0.1 kcal/mol)

C[S@@](=O)C=C=CCCc1ccccc1:

conformer,shape,ΔE (kcal/mol)
1,C1-S2-C4-C5 97°; C5-C6-C7-C8 106°; C6-C7-C8-C9 -71°; C7-C8-C9-C10 96°,0.00
2,C1-S2-C4-C5 116°; C5-C6-C7-C8 0°; C6-C7-C8-C9 72°; C7-C8-C9-C10 -179°,0.29
3,C1-S2-C4-C5 32°; C5-C6-C7-C8 -113°; C6-C7-C8-C9 61°; C7-C8-C9-C10 53°,0.61
4,C1-S2-C4-C5 46°; C5-C6-C7-C8 125°; C6-C7-C8-C9 -66°; C7-C8-C9-C10 -79°,0.87

C[S@@](=O)C=C=CCc1ccc(C#N)cc1:

conformer,shape,ΔE (kcal/mol)
1,C1-S2-C4-C5 116°; C5-C6-C7-C8 9°; C6-C7-C8-C9 93°,0.00
2,C1-S2-C4-C5 121°; C5-C6-C7-C8 9°; C6-C7-C8-C9 86°,0.02
3,C1-S2-C4-C5 124°; C5-C6-C7-C8 -116°; C6-C7-C8-C9 69°,1.20
4,C1-S2-C4-C5 121°; C5-C6-C7-C8 115°; C6-C7-C8-C9 -72°,1.64

C[S@@](=O)C=C=CCc1ccc(N)cc1:

conformer,shape,ΔE (kcal/mol)
1,C1-S2-C4-C5 114°; C5-C6-C7-C8 10°; C6-C7-C8-C9 93°; C10-C11-N12-H24 157°,0.00
2,C1-S2-C4-C5 110°; C5-C6-C7-C8 9°; C6-C7-C8-C9 95°; C10-C11-N12-H24 -157°,0.23
3,C1-S2-C4-C5 120°; C5-C6-C7-C8 -115°; C6-C7-C8-C9 65°; C10-C11-N12-H24 27°,1.86
4,C1-S2-C4-C5 121°; C5-C6-C7-C8 114°; C6-C7-C8-C9 125°; C10-C11-N12-H24 -156°,2.08

C[S@@](=O)CC=C=CCN:

conformer,shape,ΔE (kcal/mol)
1,C1-S2-C4-C5 -176°; S2-C4-C5-C6 81°; C6-C7-C8-N9 101°; C7-C8-N9-H19 -72°; hydrogen bond N9-H···O3 2.26 Å,0.00
2,C1-S2-C4-C5 -62°; S2-C4-C5-C6 122°; C6-C7-C8-N9 0°; C7-C8-N9-H19 -59°,0.69
3,C1-S2-C4-C5 -61°; S2-C4-C5-C6 121°; C6-C7-C8-N9 -124°; C7-C8-N9-H19 -174°,1.17
4,C1-S2-C4-C5 73°; S2-C4-C5-C6 -110°; C6-C7-C8-N9 124°; C7-C8-N9-H19 175°,1.40
5,C1-S2-C4-C5 74°; S2-C4-C5-C6 -111°; C6-C7-C8-N9 122°; C7-C8-N9-H19 174°,1.45

C[S@@](=O)CC=C=CCO:

conformer,shape,ΔE (kcal/mol)
1,C1-S2-C4-C5 -175°; S2-C4-C5-C6 84°; C6-C7-C8-O9 -5°; C7-C8-O9-H19 59°; hydrogen bond O9-H···O3 1.88 Å,0.00
2,C1-S2-C4-C5 -177°; S2-C4-C5-C6 78°; C6-C7-C8-O9 95°; C7-C8-O9-H19 -69°; hydrogen bond O9-H···O3 1.96 Å,0.97
3,C1-S2-C4-C5 -64°; S2-C4-C5-C6 121°; C6-C7-C8-O9 -116°; C7-C8-O9-H19 58°,4.16
4,C1-S2-C4-C5 -63°; S2-C4-C5-C6 122°; C6-C7-C8-O9 121°; C7-C8-O9-H19 -56°,4.38
5,C1-S2-C4-C5 74°; S2-C4-C5-C6 -113°; C6-C7-C8-O9 120°; C7-C8-O9-H19 -59°,4.70